Geometry, computed (gas phase, Å, at the energy minimum)

42
C14H20N2O6
H -1.513 -1.147 3.710
H 1.517 -1.267 3.518
C -0.505 1.036 -3.882
H -0.710 -1.391 0.025
H -1.177 -1.950 -5.138
H -0.501 -2.512 4.155
C -0.816 0.245 -5.047
H -0.382 1.026 2.860
H 0.951 2.909 0.144
C 0.583 -0.715 3.671
N -0.719 1.962 -6.722
H 2.093 -1.451 1.380
H -0.284 2.555 -6.042
O -0.511 0.553 5.479
O 0.395 2.335 -1.552
H 0.697 -1.021 5.793
O -1.311 -0.136 -7.324
O -0.749 -1.113 -3.281
N 0.201 1.214 0.404
H -1.619 -0.443 1.190
H -0.331 2.090 -3.794
C -0.485 0.143 -2.868
C 0.643 -0.183 5.098
C 0.522 0.440 2.674
C -0.690 -0.998 1.036
H 2.594 0.153 0.842
H 0.255 -2.772 1.821
H 1.545 0.422 5.231
H 1.376 1.101 2.824
O 0.863 2.344 0.933
C 0.137 1.313 -0.949
C 1.812 -0.602 0.761
C 0.476 -0.014 1.207
O -0.290 0.166 -1.527
H -0.475 1.411 5.054
H -1.492 -2.798 1.865
C -0.952 -1.035 -4.626
H -0.721 2.249 -7.684
H 1.753 -0.945 -0.271
C -0.584 -1.670 3.467
C -0.625 -2.157 2.027
C -0.968 0.651 -6.462

Structure: C[C@@]1(N(O)C(=O)Oc2cc(C(N)=O)co2)CCC[C@H](CO)C1